## Bond strengths (computed, isolated molecules, 298.15 K, some bonds left out, ±2 kJ/mol)

### CC(Cl)N(C)C

bond: radicals formed; bond dissociation enthalpy (kJ/mol)
C-H: C[C](Cl)N(C)C + [H]; 404
C-H: [CH2]N(C)C(C)Cl + [H]; 395
C-C: [CH3] + CN(C)[CH]Cl; 367
C-Cl: C[CH]N(C)C + [Cl]; 349
C-N: C[CH]Cl + C[N]C; 347
C-N: C[N]C(C)Cl + [CH3]; 346

### COC(=O)C(Nc1ccc([N+](=O)[O-])cc1)C(=O)O

C-H: COC(=O)C(Nc1c[c]c([N+](=O)[O-])cc1)C(=O)O + [H]; 483
C-H: COC(=O)C(Nc1[c]cc([N+](=O)[O-])cc1)C(=O)O + [H]; 479
C-O: COC(=O)C([C]=O)Nc1ccc([N+](=O)[O-])cc1 + [OH]; 455
C-N: COC(=O)C([NH])C(=O)O + O=[N+]([O-])c1cc[c]cc1; 437
C-O: C[O] + O=[C]C(Nc1ccc([N+](=O)[O-])cc1)C(=O)O; 421
C-H: [CH2]OC(=O)C(Nc1ccc([N+](=O)[O-])cc1)C(=O)O + [H]; 420
N-H: COC(=O)C([N]c1ccc([N+](=O)[O-])cc1)C(=O)O + [H]; 400
C-H: COC(=O)[C](Nc1ccc([N+](=O)[O-])cc1)C(=O)O + [H]; 339
C-C: CO[C]=O + O=C(O)[CH]Nc1ccc([N+](=O)[O-])cc1; 291
C-C: COC(=O)[CH]Nc1ccc([N+](=O)[O-])cc1 + O=[C]O; 287
C-N: COC(=O)[CH]C(=O)O + [NH]c1ccc([N+](=O)[O-])cc1; 280

### NCOCCc1ccccc1

C-H: NCOCCc1cc[c]cc1 + [H]; 472
C-H: NCOCCc1c[c]ccc1 + [H]; 471
C-H: NCOCCc1[c]cccc1 + [H]; 471
C-C: [CH2]COCN + [c]1ccccc1; 433
N-H: [NH]COCCc1ccccc1 + [H]; 428
C-H: N[CH]OCCc1ccccc1 + [H]; 401
C-H: NCO[CH]Cc1ccccc1 + [H]; 398
C-H: NCOC[CH]c1ccccc1 + [H]; 374
C-N: [NH2] + [CH2]OCCc1ccccc1; 368
C-O: NC[O] + [CH2]Cc1ccccc1; 360
C-O: [CH2]N + [O]CCc1ccccc1; 351
C-C: [CH2]OCN + [CH2]c1ccccc1; 311

### CC(Cl)N=O

C-H: [CH2]C(Cl)N=O + [H]; 421
C-H: C[C](Cl)N=O + [H]; 296
C-C: [CH3] + O=N[CH]Cl; 259
C-Cl: C[CH]N=O + [Cl]; 218
C-N: C[CH]Cl + [N]=O; 150

### CC(=O)CC(N)CC(=O)O

O-H: CC(=O)CC(N)CC([O])=O + [H]; 467
C-O: CC(=O)CC(N)C[C]=O + [OH]; 466
N-H: CC(=O)CC([NH])CC(=O)O + [H]; 429
C-H: CC(=O)CC(N)[CH]C(=O)O + [H]; 404
C-H: [CH2]C(=O)CC(N)CC(=O)O + [H]; 403
C-C: [CH2]C(N)CC(C)=O + O=[C]O; 398
C-H: CC(=O)[CH]C(N)CC(=O)O + [H]; 395
C-H: CC(=O)C[C](N)CC(=O)O + [H]; 386
C-N: CC(=O)C[CH]CC(=O)O + [NH2]; 372
C-C: [CH3] + NC(C[C]=O)CC(=O)O; 360
C-C: C[C]=O + [CH2]C(N)CC(=O)O; 360
C-C: CC(=O)C[CH]N + [CH2]C(=O)O; 339
C-C: [CH2]C(C)=O + N[CH]CC(=O)O; 331

### C=CCON=O

C-H: [CH]=CCON=O + [H]; 468
C-H: C=[C]CON=O + [H]; 457
C-C: [CH]=C + [CH2]ON=O; 410
C-H: C=C[CH]ON=O + [H]; 345
C-O: [CH2]C=C + [O]N=O; 187
N-O: C=CC[O] + [N]=O; 175

### CSc1cc(CO)on1

C-H: CSc1[c]c(CO)on1 + [H]; 510
C-C: CSc1c[c]on1 + [CH2]O; 444
O-H: CSc1cc(C[O])on1 + [H]; 443
C-H: [CH2]Sc1cc(CO)on1 + [H]; 401
C-S: C[S] + OCc1c[c]no1; 384
C-H: CSc1cc([CH]O)on1 + [H]; 352
C-O: [CH2]c1cc(SC)no1 + [OH]; 335
C-S: [CH3] + OCc1cc([S])no1; 305

### CC(=O)Oc1cc2cccc(C(C)C)c2[nH]1

C-H: CC(=O)Oc1[c]c2cccc(C(C)C)c2[nH]1 + [H]; 507
C-H: CC(=O)Oc1cc2[c]ccc(C(C)C)c2[nH]1 + [H]; 474
C-H: CC(=O)Oc1cc2c[c]cc(C(C)C)c2[nH]1 + [H]; 472
C-H: CC(=O)Oc1cc2cc[c]c(C(C)C)c2[nH]1 + [H]; 471
C-O: CC([O])=O + CC(C)c1cccc2c[c][nH]c12; 444
C-C: CC(=O)Oc1cc2ccc[c]c2[nH]1 + C[CH]C; 426
C-H: [CH2]C(C)c1cccc2cc(OC(C)=O)[nH]c12 + [H]; 420
C-H: [CH2]C(=O)Oc1cc2cccc(C(C)C)c2[nH]1 + [H]; 410
C-C: [CH3] + CC(C)c1cccc2cc(O[C]=O)[nH]c12; 400
N-H: CC(=O)OC1=Cc2cccc(C(C)C)c2[N]1 + [H]; 368
C-H: C[C](C)c1cccc2cc(OC(C)=O)[nH]c12 + [H]; 364
C-C: C[CH]c1cccc2cc(OC(C)=O)[nH]c12 + [CH3]; 316
C-O: C[C]=O + CC(C)c1cccc2cc([O])[nH]c12; 244